Bond dissociation enthalpy by substituent, computed (isolated molecules, 298.15 K, machine-learned potential, ±0.6 kcal/mol):

substituent	molecule	product	bond dissociation enthalpy (kcal/mol)
H	2-benzylpyridine (c1ccc(Cc2ccccn2)cc1)	[c]1ccc(Cc2ccccc2)nc1 + [H]	113.5
ethynyl	C#Cc1cccnc1Cc1ccccc1	C#Cc1c[c]cnc1Cc1ccccc1 + [H]	113.6
formyl	O=Cc1cccnc1Cc1ccccc1	O=Cc1c[c]cnc1Cc1ccccc1 + [H]	113.6
methoxy	COc1cccnc1Cc1ccccc1	COc1c[c]cnc1Cc1ccccc1 + [H]	112.9
carbamoyl	NC(=O)c1cccnc1Cc1ccccc1	NC(=O)c1c[c]cnc1Cc1ccccc1 + [H]	113.6
bromo	Brc1cccnc1Cc1ccccc1	Brc1c[c]cnc1Cc1ccccc1 + [H]	113.4
mercapto	Sc1cccnc1Cc1ccccc1	Sc1c[c]cnc1Cc1ccccc1 + [H]	113.3
acetoxy	CC(=O)Oc1cccnc1Cc1ccccc1	CC(=O)Oc1c[c]cnc1Cc1ccccc1 + [H]	113.4
methylthio	CSc1cccnc1Cc1ccccc1	CSc1c[c]cnc1Cc1ccccc1 + [H]	113.1
aminomethyl	NCc1cccnc1Cc1ccccc1	NCc1c[c]cnc1Cc1ccccc1 + [H]	113.2
nitro	O=[N+]([O-])c1cccnc1Cc1ccccc1	O=[N+]([O-])c1c[c]cnc1Cc1ccccc1 + [H]	114.2
acetamido	CC(=O)Nc1cccnc1Cc1ccccc1	CC(=O)Nc1c[c]cnc1Cc1ccccc1 + [H]	113.2
tert-butyl	CC(C)(C)c1cccnc1Cc1ccccc1	CC(C)(C)c1c[c]cnc1Cc1ccccc1 + [H]	112.9
cyano	N#Cc1cccnc1Cc1ccccc1	N#Cc1c[c]cnc1Cc1ccccc1 + [H]	114.2
isopropyl	CC(C)c1cccnc1Cc1ccccc1	CC(C)c1c[c]cnc1Cc1ccccc1 + [H]	113.0
carboxy	O=C(O)c1cccnc1Cc1ccccc1	O=C(O)c1c[c]cnc1Cc1ccccc1 + [H]	113.8
methylsulfonyl	CS(=O)(=O)c1cccnc1Cc1ccccc1	CS(=O)(=O)c1c[c]cnc1Cc1ccccc1 + [H]	114.0
ethyl	CCc1cccnc1Cc1ccccc1	CCc1c[c]cnc1Cc1ccccc1 + [H]	113.1
dimethylamino	CN(C)c1cccnc1Cc1ccccc1	CN(C)c1c[c]cnc1Cc1ccccc1 + [H]	112.4
amino	Nc1cccnc1Cc1ccccc1	Nc1c[c]cnc1Cc1ccccc1 + [H]	113.0

substituent	molecule	product	bond dissociation enthalpy (kcal/mol)
ethyl	CCCC(=O)Nc1cccc(F)c1	[CH2]CC + O=[C]Nc1cccc(F)c1	88.1
chloro	O=C(CCl)Nc1cccc(F)c1	O=[C]Nc1cccc(F)c1 + [CH2]Cl	85.5
mercapto	O=C(CS)Nc1cccc(F)c1	O=[C]Nc1cccc(F)c1 + [CH2]S	82.1
methylsulfonyl	CS(=O)(=O)CC(=O)Nc1cccc(F)c1	[CH2]S(C)(=O)=O + O=[C]Nc1cccc(F)c1	91.5
bromo	O=C(CBr)Nc1cccc(F)c1	O=[C]Nc1cccc(F)c1 + [CH2]Br	86.5
trifluoromethyl	O=C(CC(F)(F)F)Nc1cccc(F)c1	O=[C]Nc1cccc(F)c1 + [CH2]C(F)(F)F	87.6
aminomethyl	NCCC(=O)Nc1cccc(F)c1	[CH2]CN + O=[C]Nc1cccc(F)c1	91.6
phenyl	O=C(Cc1ccccc1)Nc1cccc(F)c1	O=[C]Nc1cccc(F)c1 + [CH2]c1ccccc1	77.0
carboxy	O=C(O)CC(=O)Nc1cccc(F)c1	[CH2]C(=O)O + O=[C]Nc1cccc(F)c1	84.6
acetyl	CC(=O)CC(=O)Nc1cccc(F)c1	[CH2]C(C)=O + O=[C]Nc1cccc(F)c1	83.6
methoxycarbonyl	COC(=O)CC(=O)Nc1cccc(F)c1	[CH2]C(=O)OC + O=[C]Nc1cccc(F)c1	85.2
methyl	CCC(=O)Nc1cccc(F)c1	[CH2]C + O=[C]Nc1cccc(F)c1	87.4
isopropyl	CC(C)CC(=O)Nc1cccc(F)c1	[CH2]C(C)C + O=[C]Nc1cccc(F)c1	88.5
tert-butyl	CC(C)(C)CC(=O)Nc1cccc(F)c1	[CH2]C(C)(C)C + O=[C]Nc1cccc(F)c1	88.1
carbamoyl	NC(=O)CC(=O)Nc1cccc(F)c1	[CH2]C(N)=O + O=[C]Nc1cccc(F)c1	87.3
acetoxy	CC(=O)OCC(=O)Nc1cccc(F)c1	[CH2]OC(C)=O + O=[C]Nc1cccc(F)c1	86.5
formyl	O=CCC(=O)Nc1cccc(F)c1	[CH2]C=O + O=[C]Nc1cccc(F)c1	81.4
methylthio	CSCC(=O)Nc1cccc(F)c1	[CH2]SC + O=[C]Nc1cccc(F)c1	82.0
methoxy	COCC(=O)Nc1cccc(F)c1	[CH2]OC + O=[C]Nc1cccc(F)c1	86.0
acetamido	CC(=O)NCC(=O)Nc1cccc(F)c1	[CH2]NC(C)=O + O=[C]Nc1cccc(F)c1	84.4

substituent	molecule	product	bond dissociation enthalpy (kcal/mol)
cyclobutyl	C1=NC1C1CCC1	[C]1=NC1C1CCC1 + [H]	97.5
cyanomethyl	N#CCC1C=N1	N#CCC1[C]=N1 + [H]	101.2
methyl	CC1C=N1	CC1[C]=N1 + [H]	97.8
acetyl	CC(=O)C1C=N1	CC(=O)C1[C]=N1 + [H]	99.9
amino	NC1C=N1	NC1[C]=N1 + [H]	91.7
methoxycarbonyl	COC(=O)C1C=N1	COC(=O)C1[C]=N1 + [H]	102.3
allyl	C=CCC1C=N1	C=CCC1[C]=N1 + [H]	98.3
dihydroxyboryl	OB(O)C1C=N1	OB(O)C1[C]=N1 + [H]	98.4
trifluoromethoxy	FC(F)(F)OC1C=N1	FC(F)(F)OC1[C]=N1 + [H]	101.5
isopropenyl	C=C(C)C1C=N1	C=C(C)C1[C]=N1 + [H]	94.2
isopropyl	CC(C)C1C=N1	CC(C)C1[C]=N1 + [H]	97.8
H	C1=NC1	[C]1=NC1 + [H]	100.1
2-hydroxyethyl	OCCC1C=N1	OCCC1[C]=N1 + [H]	98.4
methoxymethyl	COCC1C=N1	COCC1[C]=N1 + [H]	99.2
phenoxy	C1=NC1Oc1ccccc1	[C]1=NC1Oc1ccccc1 + [H]	98.2
benzyl	C1=NC1Cc1ccccc1	[C]1=NC1Cc1ccccc1 + [H]	98.2
4-(trifluoromethyl)phenyl	FC(F)(F)c1ccc(C2C=N2)cc1	FC(F)(F)c1ccc(C2[C]=N2)cc1 + [H]	95.9
chloromethyl	ClCC1C=N1	ClCC1[C]=N1 + [H]	100.2
hydroxymethyl	OCC1C=N1	OCC1[C]=N1 + [H]	99.4
propargyl	C#CCC1C=N1	C#CCC1[C]=N1 + [H]	99.6